## Calculated reaction thermochemistry (gas phase, 298.15 K, ±2 to 5 kJ/mol)

| reaction | heat of reaction (kJ/mol) | Gibbs energy of reaction (kJ/mol) | log10 K |
| --- | --- | --- | --- |
| O=C(O)C1CCC(=O)C(C(=O)O)C1 + ClCl = O=C(O)C1CCC(=O)C(C(=O)O)C1Cl + Cl | -117.5 | -115.8 | 20.3 |
| O=C(O)C1CCC(=O)C(C(=O)O)C1 = O=C(O)C1CCCCC1=O + O=C=O | -27.4 | -71.2 | 12.5 |
| O=C(O)C1CCC(=O)C(C(=O)O)C1 + CO = COC1(O)CCC(C(=O)O)CC1C(=O)O | -58.9 | -2.3 | 0.4 |
| O=C(O)C1CCC(=O)C(C(=O)O)C1 + C = CC1CCC(=O)C(C(=O)O)C1 + O=CO | 32.4 | 25.5 | -4.5 |
| O=C(O)C1CCC(=O)C(C(=O)O)C1 + O = O=C(O)C1CCC(O)(O)C(C(=O)O)C1 | -44.3 | 6.3 | -1.1 |
| O=C(O)C1CCC(=O)C(C(=O)O)C1 + CN = CNC(=O)C1CC(C(=O)O)CCC1=O + O | -36.7 | -33.7 | 5.9 |
| O=C(O)C1CCC(=O)C(C(=O)O)C1 + C = CC1CC(C(=O)O)CCC1=O + O=CO | 29.1 | 19.5 | -3.4 |
| O=C(O)C1CCC(=O)C(C(=O)O)C1 + CN = CN=C1CCC(C(=O)O)CC1C(=O)O + O | -15.4 | -8.1 | 1.4 |
| C=CCNC=Cc1ccc(Cl)cc1 + O = OCCCNC=Cc1ccc(Cl)cc1 | -37.6 | 10.6 | -1.9 |
| C=CCNC=Cc1ccc(Cl)cc1 + C=CC=C = Clc1ccc(C=CNCC2CC=CCC2)cc1 | -167.8 | -103.6 | 18.1 |
| C=CCNC=Cc1ccc(Cl)cc1 + Br = C=CCNC(Br)Cc1ccc(Cl)cc1 | -59.1 | -12.6 | 2.2 |
| C=CCNC=Cc1ccc(Cl)cc1 + ClCl = C=CC(Cl)NC=Cc1ccc(Cl)cc1 + Cl | -134.3 | -130.1 | 22.8 |
| C=CCNC=Cc1ccc(Cl)cc1 + [H][H] = CCCNC=Cc1ccc(Cl)cc1 | -126.8 | -90.5 | 15.9 |
| C=CCNC=Cc1ccc(Cl)cc1 + ClCl = C=CCNC=Cc1ccc(Cl)c(Cl)c1 + Cl | -115.8 | -113.1 | 19.8 |
| C=CCNC=Cc1ccc(Cl)cc1 + O[N+](=O)[O-] = C=CCNC=Cc1ccc(Cl)cc1[N+](=O)[O-] + O | -114.0 | -107.3 | 18.8 |
| C=CCNC=Cc1ccc(Cl)cc1 + Cl = CC(Cl)CNC=Cc1ccc(Cl)cc1 | -77.6 | -30.4 | 5.3 |
| NC(=O)NNc1c(C(F)(F)F)cnc2ccccc12 + O = NC(=O)O + NNc1c(C(F)(F)F)cnc2ccccc12 | 13.8 | 5.3 | -0.9 |
| NC(=O)NNc1c(C(F)(F)F)cnc2ccccc12 + O = N + O=C(O)NNc1c(C(F)(F)F)cnc2ccccc12 | 7.7 | 8.5 | -1.5 |
| NC(=O)NNc1c(C(F)(F)F)cnc2ccccc12 + O[N+](=O)[O-] = NC(=O)NNc1c(C(F)(F)F)cnc2c([N+](=O)[O-])cccc12 + O | -95.3 | -89.0 | 15.6 |
| NC(=O)NNc1c(C(F)(F)F)cnc2ccccc12 + O[N+](=O)[O-] = NC(=O)NNc1c(C(F)(F)F)c([N+](=O)[O-])nc2ccccc12 + O | -93.9 | -85.8 | 15.0 |
| NC(=O)NNc1c(C(F)(F)F)cnc2ccccc12 + ClCl = NC(=O)NNc1c(C(F)(F)F)cnc2cc(Cl)ccc12 + Cl | -119.5 | -116.4 | 20.4 |
| NC(=O)NNc1c(C(F)(F)F)cnc2ccccc12 + C = Cc1cnc2ccccc2c1NNC(N)=O + FC(F)F | 15.1 | 7.2 | -1.3 |
| NC(=O)NNc1c(C(F)(F)F)cnc2ccccc12 + ClCl = NC(=O)NNc1c(C(F)(F)F)cnc2ccc(Cl)cc12 + Cl | -118.3 | -114.5 | 20.1 |
| CC(=O)NCCF + ClCl = CC(=O)NCC(F)Cl + Cl | -129.7 | -127.4 | 22.3 |
| CC(=O)NCCF + C = CCNC(C)=O + CF | 26.9 | 21.1 | -3.7 |
| CC(=O)NCCF + ClCl = O=C(CCl)NCCF + Cl | -111.6 | -107.0 | 18.7 |
| CC(=O)NCCF + C = CCF + CNC(C)=O | 19.2 | 8.0 | -1.4 |
| CC(=O)NCCF + O = CC(=O)O + NCCF | 24.3 | 20.7 | -3.6 |
| COc1cc2ccc(C)cc2o1 + ClCl = COc1cc2ccc(C)c(Cl)c2o1 + Cl | -119.0 | -114.8 | 20.1 |
| COc1cc2ccc(C)cc2o1 + O[N+](=O)[O-] = COc1oc2cc(C)ccc2c1[N+](=O)[O-] + O | -111.8 | -107.4 | 18.8 |
| COc1cc2ccc(C)cc2o1 + ClCl = COc1cc2ccc(CCl)cc2o1 + Cl | -116.0 | -111.7 | 19.6 |
| COc1cc2ccc(C)cc2o1 + ClCl = Cc1ccc2cc(OCCl)oc2c1 + Cl | -119.6 | -116.4 | 20.4 |
| COc1cc2ccc(C)cc2o1 + O[N+](=O)[O-] = COc1cc2c([N+](=O)[O-])cc(C)cc2o1 + O | -134.3 | -128.1 | 22.4 |
| COc1cc2ccc(C)cc2o1 + ClCl = COc1cc2cc(Cl)c(C)cc2o1 + Cl | -125.2 | -120.5 | 21.1 |
| NCCC(=O)c1cccc(O)c1 + NO = NCCC(=NO)c1cccc(O)c1 + O | -35.2 | -29.2 | 5.1 |
| NCCC(=O)c1cccc(O)c1 + O[N+](=O)[O-] = NCCC(=O)c1ccc([N+](=O)[O-])c(O)c1 + O | -133.8 | -125.4 | 22.0 |
| NCCC(=O)c1cccc(O)c1 + CO = COC(O)(CCN)c1cccc(O)c1 | -34.3 | 21.2 | -3.7 |
| NCCC(=O)c1cccc(O)c1 + CN = CN=C(CCN)c1cccc(O)c1 + O | 11.0 | 15.6 | -2.7 |
| NCCC(=O)c1cccc(O)c1 + O = NCCC(O)(O)c1cccc(O)c1 | -16.1 | 34.4 | -6.0 |
| NCCC(=O)c1cccc(O)c1 + [H][H] = NCCC(O)c1cccc(O)c1 | -47.7 | -11.8 | 2.1 |
| NCCC(=O)c1cccc(O)c1 + C#N = N#CC(O)(CCN)c1cccc(O)c1 | -45.2 | 4.1 | -0.7 |
| NCCC(=O)c1cccc(O)c1 + ClCl = NCCC(=O)c1cc(O)cc(Cl)c1 + Cl | -120.5 | -118.2 | 20.7 |
| CCCC=CC(=O)Cc1ccccc1 + ClCl = CCCC=CC(=O)Cc1cccc(Cl)c1 + Cl | -122.0 | -118.7 | 20.8 |
| CCCC=CC(=O)Cc1ccccc1 + ClCl = CCCC=CC(=O)Cc1ccc(Cl)cc1 + Cl | -123.0 | -120.3 | 21.1 |
| CCCC=CC(=O)Cc1ccccc1 + BrBr = CCCC(Br)C(Br)C(=O)Cc1ccccc1 | -103.8 | -53.2 | 9.3 |
| CCCC=CC(=O)Cc1ccccc1 + O[N+](=O)[O-] = CCCC=CC(=O)Cc1ccc([N+](=O)[O-])cc1 + O | -125.3 | -118.8 | 20.8 |
| CCCC=CC(=O)Cc1ccccc1 + C = CC=CC(=O)Cc1ccccc1 + CCC | 13.9 | 4.7 | -0.8 |
| CCCC=CC(=O)Cc1ccccc1 + [H][H] = CCCC=CC(O)Cc1ccccc1 | -49.6 | -15.0 | 2.6 |
| CCCC=CC(=O)Cc1ccccc1 + ClCl = CCC(Cl)C=CC(=O)Cc1ccccc1 + Cl | -123.1 | -121.5 | 21.3 |
| CCCC=CC(=O)Cc1ccccc1 + O = CCCC=CC(O)(O)Cc1ccccc1 | -14.7 | 32.2 | -5.6 |
| CC(=O)OCNc1cccc(C(C)C)c1 + O[N+](=O)[O-] = CC(=O)OCNc1cc(C(C)C)cc([N+](=O)[O-])c1 + O | -131.3 | -124.6 | 21.8 |
| CC(=O)OCNc1cccc(C(C)C)c1 + ClCl = CC(=O)OCNc1cccc(C(C)(C)Cl)c1 + Cl | -129.3 | -123.2 | 21.6 |
| CC(=O)OCNc1cccc(C(C)C)c1 + ClCl = CC(C)c1cccc(NCOC(=O)CCl)c1 + Cl | -93.6 | -88.7 | 15.5 |
| CC(=O)OCNc1cccc(C(C)C)c1 + ClCl = CC(=O)OCNc1cccc(C(C)C)c1Cl + Cl | -123.6 | -119.4 | 20.9 |
| CC(=O)OCNc1cccc(C(C)C)c1 + O[N+](=O)[O-] = CC(=O)OCNc1ccc([N+](=O)[O-])c(C(C)C)c1 + O | -117.1 | -108.7 | 19.1 |
| CC(=O)OCNc1cccc(C(C)C)c1 + C = CC + CC(C)c1cccc(NCOC=O)c1 | 43.1 | 41.3 | -7.2 |
| CC(=O)OCNc1cccc(C(C)C)c1 + ClCl = CC(=O)OCNc1cc(C(C)C)ccc1Cl + Cl | -121.4 | -118.6 | 20.8 |
| CC(=O)OCNc1cccc(C(C)C)c1 + O = CC(=O)O + CC(C)c1cccc(NCO)c1 | 19.9 | 11.5 | -2.0 |